Conformers of C=C(C)[C@@H](C=O)/C=C\CF (computed, isolated molecules, atoms numbered as in the SMILES, hydrogens last, from a machine-learned potential, ±0.1 kcal/mol)

conformer: shape, energy above the lowest (kcal/mol)
1: C1-C2-C4-C5 104°; C2-C4-C5-O6 110°; C2-C4-C7-C8 80°; C7-C8-C9-F10 131°, 0.00
2: C1-C2-C4-C5 106°; C2-C4-C5-O6 112°; C2-C4-C7-C8 91°; C7-C8-C9-F10 2°, 0.87
3: C1-C2-C4-C5 -106°; C2-C4-C5-O6 -97°; C2-C4-C7-C8 93°; C7-C8-C9-F10 130°, 0.88
4: C1-C2-C4-C5 112°; C2-C4-C5-O6 -6°; C2-C4-C7-C8 88°; C7-C8-C9-F10 129°, 1.61